Isomers (computed, isolated molecules, 298.15 K, machine-learned potential, ±0.01 eV)

C7H15N3O:

isomer: ΔH relative to the lowest isomer listed (eV)
C/N=C(\CNC(C)=O)N(C)C: 0.000
C/N=C(/CNC(C)=O)N(C)C: 0.034

C9H18N2OS:

CC[C@@]1(NC(C)=O)CCN[C@@H]1SC: 0.000
CC[C@@]1(NC(C)=O)CCN[C@H]1SC: 0.019